# Computed electron affinities of radicals (isolated molecules, 298.15 K, ±2 kJ/mol)

radical: anion; electron affinity (kJ/mol)
- [C]#CCC=C(C1CC1)N(C)C: [C-]#CCC=C(C1CC1)N(C)C; 275.2
- COC(=O)[CH]NC(=O)OCC(F)(F)F: COC(=O)[CH-]NC(=O)OCC(F)(F)F; 177.0
- COC(=O)C[N]C(=O)OCC(F)(F)F: COC(=O)C[N-]C(=O)OCC(F)(F)F; 320.5
- [O]C1CC(=O)N(C=O)C1: O=CN1CC([O-])CC1=O; 271.3
- O=CN1CC(O)[CH]C1=O: O=CN1CC(O)[CH-]C1=O; 267.4
- C=CC[N]C(=O)c1cccc(N(C)C)c1: C=CC[N-]C(=O)c1cccc(N(C)C)c1; 282.5
- Cn1nnc(C[O])n1: Cn1nnc(C[O-])n1; 208.3
- [C]#CCOC(=O)C(O)c1ccccc1: [C-]#CCOC(=O)C(O)c1ccccc1; 343.9
- C#CCOC(=O)[C](O)c1ccccc1: C#CCOC(=O)[C-](O)c1ccccc1; 169.9
- C#CCOC(=O)C([O])c1ccccc1: C#CCOC(=O)C([O-])c1ccccc1; 266.8
- [O]C(=O)CCC(=O)Cc1ccccc1: O=C([O-])CCC(=O)Cc1ccccc1; 367.4
- O=C(O)[CH]CC(=O)Cc1ccccc1: O=C(O)[CH-]CC(=O)Cc1ccccc1; 220.3
- O=C(O)C[CH]C(=O)Cc1ccccc1: O=C(O)C[CH-]C(=O)Cc1ccccc1; 286.6
- O=C(O)CCC(=O)[CH]c1ccccc1: O=C(O)CCC(=O)[CH-]c1ccccc1; 285.2
- O=C1[CH]C(=O)N(c2ccc(Cl)cc2)C(=O)N1: O=c1[cH-]c(=O)n(-c2ccc(Cl)cc2)c(=O)[nH]1; 352.0
- O=C1CC(=O)N(c2ccc(Cl)cc2)C(=O)[N]1: O=C1CC(=O)N(c2ccc(Cl)cc2)C(=O)[N-]1; 429.3
- [C]#CN1CCC(C(C)(C)C)C1: [C-]#CN1CCC(C(C)(C)C)C1; 183.2
- C=CN(C(=O)[N]c1cccnn1)c1nnn(C#N)n1: C=CN(C(=O)[N-]c1cccnn1)c1nnn(C#N)n1; 378.8